Acidities, computed (gas phase, 298.15 K, from a machine-learned potential, ±2 kJ/mol):

C#CC#CC(O)c1nnc(NN)o1:

{"ion_formed": "C#CC#CC(O)c1nnc([N-]N)o1", "atom": "N", "deprotonation_enthalpy_kj_per_mol": 1425.7}
{"ion_formed": "C#CC#CC([O-])c1nnc(NN)o1", "atom": "O", "deprotonation_enthalpy_kj_per_mol": 1461.5}
{"ion_formed": "[C-]#CC#CC(O)c1nnc(NN)o1", "atom": "C", "deprotonation_enthalpy_kj_per_mol": 1488.0}
{"ion_formed": "C#CC#CC(O)c1nnc(N[NH-])o1", "atom": "N", "deprotonation_enthalpy_kj_per_mol": 1543.7}

C#CC#CN1CCCO1:

{"ion_formed": "[C-]#CC#CN1CCCO1", "atom": "C", "deprotonation_enthalpy_kj_per_mol": 1529.0}

C#CC#Cc1nc(C(C)=O)oc1OC(F)(F)F:

{"ion_formed": "C#CC#Cc1nc(C([CH2-])=O)oc1OC(F)(F)F", "atom": "C", "deprotonation_enthalpy_kj_per_mol": 1461.9}
{"ion_formed": "[C-]#CC#Cc1nc(C(C)=O)oc1OC(F)(F)F", "atom": "C", "deprotonation_enthalpy_kj_per_mol": 1484.6}